Bond dissociation enthalpies, computed (gas phase, 298.15 K, ±0.02 eV)

CS(=O)(=O)C=CC=CN

bond	radicals formed	bond dissociation enthalpy (eV)
C-S	[CH3] (methyl radical) + NC=CC=C[S](=O)=O	3.084
C-S	C[S](=O)=O + [CH]=CC=CN	3.678
C-C	[CH]=CS(C)(=O)=O + [CH]=CN	5.277
C-N	[CH]=CC=CS(C)(=O)=O + [NH2] (amino radical)	4.625
C-H	[CH2]S(=O)(=O)C=CC=CN + [H] (hydrogen atom)	4.484
C-H	CS(=O)(=O)[C]=CC=CN + [H] (hydrogen atom)	4.878
C-H	CS(=O)(=O)C=[C]C=CN + [H] (hydrogen atom)	4.274
C-H	CS(=O)(=O)C=C[C]=CN + [H] (hydrogen atom)	4.666
C-H	CS(=O)(=O)C=CC=[C]N + [H] (hydrogen atom)	4.718
N-H	CS(=O)(=O)C=CC=C[NH] + [H] (hydrogen atom)	3.691

CSC=CC=CN

bond	radicals formed	bond dissociation enthalpy (eV)
C-S	[CH3] (methyl radical) + NC=CC=C[S]	2.588
C-S	C[S] + [CH]=CC=CN	3.737
C-C	[CH]=CSC + [CH]=CN	5.156
C-N	[CH]=CC=CSC + [NH2] (amino radical)	4.429
C-H	[CH2]SC=CC=CN + [H] (hydrogen atom)	4.069
C-H	CS[C]=CC=CN + [H] (hydrogen atom)	4.399
C-H	CSC=[C]C=CN + [H] (hydrogen atom)	4.208
C-H	CSC=C[C]=CN + [H] (hydrogen atom)	4.416
C-H	CSC=CC=[C]N + [H] (hydrogen atom)	4.654
N-H	CSC=CC=C[NH] + [H] (hydrogen atom)	3.427

NC=CC=CCC(=O)O

bond	radicals formed	bond dissociation enthalpy (eV)
C-N	[NH2] (amino radical) + [CH]=CC=CCC(=O)O	4.488
C-C	[CH]=CN + [CH]=CCC(=O)O	5.145
C-C	[CH]=CC=CN + [CH2]C(=O)O	4.238
C-C	[CH2]C=CC=CN + O=[C]O	3.091
C-O	NC=CC=CC[C]=O + [OH] (hydroxyl radical)	4.726
N-H	[NH]C=CC=CCC(=O)O + [H] (hydrogen atom)	3.546
C-H	N[C]=CC=CCC(=O)O + [H] (hydrogen atom)	4.664
C-H	NC=[C]C=CCC(=O)O + [H] (hydrogen atom)	4.533
C-H	NC=C[C]=CCC(=O)O + [H] (hydrogen atom)	4.262
C-H	NC=CC=[C]CC(=O)O + [H] (hydrogen atom)	4.800
C-H	NC=CC=C[CH]C(=O)O + [H] (hydrogen atom)	3.226
O-H	NC=CC=CCC([O])=O + [H] (hydrogen atom)	4.725

NC=CC=COC(F)(F)F

bond	radicals formed	bond dissociation enthalpy (eV)
C-N	[NH2] (amino radical) + [CH]=CC=COC(F)(F)F	4.517
C-C	[CH]=CN + [CH]=COC(F)(F)F	5.295
C-O	[CH]=CC=CN + [O]C(F)(F)F	4.811
C-O	NC=CC=C[O] + F[C](F)F	2.905
C-F	NC=CC=CO[C](F)F + [F] (fluorine atom)	5.543
N-H	[NH]C=CC=COC(F)(F)F + [H] (hydrogen atom)	3.560
C-H	N[C]=CC=COC(F)(F)F + [H] (hydrogen atom)	4.670
C-H	NC=[C]C=COC(F)(F)F + [H] (hydrogen atom)	4.596
C-H	NC=C[C]=COC(F)(F)F + [H] (hydrogen atom)	4.358
C-H	NC=CC=[C]OC(F)(F)F + [H] (hydrogen atom)	4.913